Tautomeric equilibria (calculated, isolated molecules, 298.15 K, ±2 kJ/mol):

tautomer A: tautomer B; ΔH (A to B) (kJ/mol); ΔG (A to B) (kJ/mol)
CC1C=C(O)N([N+](=O)[O-])CC1: CC1CCN([N+](=O)[O-])C(=O)C1; -55; -57